**Bond lengths and angles (computed, gas phase, atoms numbered as in the SMILES, hydrogens last)**

**CC(=O)CNS(=O)(=O)c1cccc(S(C)(=O)=O)c1**

bond: length (Å)
C1-C2: 1.498
C2=O3: 1.211
C2-C4: 1.524
C4-N5: 1.452
N5-S6: 1.636
S6=O7: 1.426
S6=O8: 1.423
S6-C9: 1.767
C9:C10: 1.393
C10:C11: 1.389
C11:C12: 1.392
C12:C13: 1.390
C13-S14: 1.766
S14-C15: 1.765
S14=O16: 1.432
S14=O17: 1.436
C13:C18: 1.391
C18:C9: 1.388

angle: value (degrees)
C1-C2-O3: 123.5
C1-C2-C4: 116.5
O3-C2-C4: 120.0
C2-C4-N5: 112.7
C4-N5-S6: 117.8
N5-S6-O7: 106.8
N5-S6-O8: 106.1
N5-S6-C9: 105.3
O7-S6-O8: 122.7
O7-S6-C9: 106.8
O8-S6-C9: 107.9
S6-C9-C10: 119.9
S6-C9-C18: 118.8
C10-C9-C18: 121.1

**CC(=O)NCNS(=O)(=O)c1cccc(C(C)=O)c1**

bond: length (Å)
C1-C2: 1.504
C2=O3: 1.220
C2-N4: 1.368
N4-C5: 1.441
C5-N6: 1.457
N6-S7: 1.635
S7=O8: 1.433
S7=O9: 1.426
S7-C10: 1.762
C10:C11: 1.387
C11:C12: 1.395
C12:C13: 1.385
C13:C14: 1.400
C14-C15: 1.499
C15-C16: 1.506
C15=O17: 1.213
C14:C18: 1.390
C18:C10: 1.393

angle: value (degrees)
C1-C2-O3: 122.8
C1-C2-N4: 116.1
O3-C2-N4: 121.1
C2-N4-C5: 117.6
N4-C5-N6: 114.6
C5-N6-S7: 118.1
N6-S7-O8: 109.7
N6-S7-O9: 106.1
N6-S7-C10: 103.0
O8-S7-O9: 121.4
O8-S7-C10: 106.6
O9-S7-C10: 108.6
S7-C10-C11: 119.9
S7-C10-C18: 118.7

**CC(=O)NCNS(=O)(=O)c1cccc(C=O)c1**

bond: length (Å)
C1-C2: 1.505
C2=O3: 1.222
C2-N4: 1.361
N4-C5: 1.448
C5-N6: 1.452
N6-S7: 1.628
S7=O8: 1.427
S7=O9: 1.424
S7-C10: 1.770
C10:C11: 1.389
C11:C12: 1.396
C12:C13: 1.386
C13:C14: 1.397
C14-C15: 1.482
C15=O16: 1.209
C14:C17: 1.389
C17:C10: 1.392

angle: value (degrees)
C1-C2-O3: 123.0
C1-C2-N4: 116.1
O3-C2-N4: 120.9
C2-N4-C5: 119.6
N4-C5-N6: 115.0
C5-N6-S7: 120.4
N6-S7-O8: 106.7
N6-S7-O9: 106.1
N6-S7-C10: 106.6
O8-S7-O9: 122.7
O8-S7-C10: 106.8
O9-S7-C10: 107.1
S7-C10-C11: 119.9
S7-C10-C17: 119.2

**CC(=O)NCNS(=O)(=O)c1cccc(CN)c1**

bond: length (Å)
C1-C2: 1.506
C2=O3: 1.223
C2-N4: 1.359
N4-C5: 1.448
C5-N6: 1.451
N6-S7: 1.634
S7=O8: 1.423
S7=O9: 1.429
S7-C10: 1.767
C10:C11: 1.387
C11:C12: 1.393
C12:C13: 1.389
C13:C14: 1.397
C14-C15: 1.510
C15-N16: 1.455
C14:C17: 1.388
C17:C10: 1.392

angle: value (degrees)
C1-C2-O3: 123.1
C1-C2-N4: 115.5
O3-C2-N4: 121.5
C2-N4-C5: 120.6
N4-C5-N6: 115.8
C5-N6-S7: 120.1
N6-S7-O8: 106.2
N6-S7-O9: 106.3
N6-S7-C10: 105.9
O8-S7-O9: 122.3
O8-S7-C10: 107.7
O9-S7-C10: 107.3
S7-C10-C11: 120.2
S7-C10-C17: 118.2

**CC(=O)NCNS(=O)(=O)c1cccc(O)c1**

bond: length (Å)
C1-C2: 1.504
C2=O3: 1.221
C2-N4: 1.362
N4-C5: 1.447
C5-N6: 1.452
N6-S7: 1.629
S7=O8: 1.424
S7=O9: 1.427
S7-C10: 1.772
C10:C11: 1.393
C11:C12: 1.388
C12:C13: 1.392
C13:C14: 1.391
C14-O15: 1.361
C14:C16: 1.392
C16:C10: 1.387

angle: value (degrees)
C1-C2-O3: 122.9
C1-C2-N4: 116.0
O3-C2-N4: 121.0
C2-N4-C5: 119.2
N4-C5-N6: 115.1
C5-N6-S7: 120.4
N6-S7-O8: 106.1
N6-S7-O9: 106.3
N6-S7-C10: 107.1
O8-S7-O9: 122.6
O8-S7-C10: 106.7
O9-S7-C10: 107.2
S7-C10-C11: 119.0
S7-C10-C16: 119.2

**CC(=O)Nc1cccc(S(=O)(=O)NCC(=O)O)c1**

bond: length (Å)
C1-C2: 1.510
C2=O3: 1.214
C2-N4: 1.373
N4-C5: 1.401
C5:C6: 1.399
C6:C7: 1.390
C7:C8: 1.390
C8:C9: 1.391
C9-S10: 1.763
S10=O11: 1.425
S10=O12: 1.425
S10-N13: 1.644
N13-C14: 1.448
C14-C15: 1.513
C15=O16: 1.202
C15-O17: 1.340
C9:C18: 1.387
C18:C5: 1.394

angle: value (degrees)
C1-C2-O3: 122.6
C1-C2-N4: 113.7
O3-C2-N4: 123.8
C2-N4-C5: 128.6
N4-C5-C6: 123.5
N4-C5-C18: 116.9
C6-C5-C18: 119.6
C5-C6-C7: 119.5
C6-C7-C8: 121.5
C7-C8-C9: 118.2
C8-C9-S10: 119.7
C8-C9-C18: 121.5
S10-C9-C18: 118.6
C9-S10-O11: 107.3